## Calculated bond lengths and angles of COc1cnccc1C(=O)OCCC[C@H]1C[C@@H]2SCN[C@H]2NCN1 (isolated molecules, atoms numbered as in the SMILES, hydrogens last)

bond,length (Å)
C1-O2,1.423
O2-C3,1.352
C3:C4,1.401
C4:N5,1.332
N5:C6,1.334
C6:C7,1.386
C7:C8,1.391
C8-C9,1.496
C9=O10,1.207
C9-O11,1.334
O11-C12,1.443
C12-C13,1.513
C13-C14,1.528
C14-C15,1.541
C15-C16,1.536
C16-C17,1.532
C17-S18,1.821
S18-C19,1.851
C19-N20,1.438
N20-C21,1.456
C21-N22,1.447
N22-C23,1.460
C23-N24,1.451
C8:C3,1.404
N24-C15,1.465
C21-C17,1.556

angle,value (degrees)
C1-O2-C3,117.1
O2-C3-C4,122.8
O2-C3-C8,119.3
C4-C3-C8,117.9
C3-C4-N5,123.9
C4-N5-C6,117.8
N5-C6-C7,122.7
C6-C7-C8,120.1
C7-C8-C9,115.8
C7-C8-C3,117.6
C9-C8-C3,126.6
C8-C9-O10,122.4
C8-C9-O11,113.9
O10-C9-O11,123.7